Reaction thermochemistry (calculated, isolated molecules, 298.15 K, from a machine-learned potential, ±0.8 kcal/mol)

| reaction | type | reaction enthalpy (kcal/mol) | Gibbs energy of reaction (kcal/mol) |
| --- | --- | --- | --- |
| CC(=O)NCNS(=O)(=O)CC(N)=O + ClCl = NC(=O)CS(=O)(=O)NCNC(=O)CCl + Cl | chlorination of a saturated carbon | -23.1 | -22.7 |